## Bonds broken and formed, calculated (gas phase, 298.15 K, bond dissociation enthalpies in kJ/mol, from a machine-learned potential, ±3 kJ/mol)

CCCC(OC)(OC)c1ccncc1 + hydrogen bromide, Br → bromoethane, CCBr + COC(C)(OC)c1ccncc1: ΔH 16.3 kJ/mol
  broken: C-C in CCCC(OC)(OC)c1ccncc1 379.1, Br-H in hydrogen bromide, Br 364.7
  formed: C-Br in bromoethane, CCBr 296.5, C-H in COC(C)(OC)c1ccncc1 431.0